**Calculated reaction enthalpies from bond strengths (gas phase, 298.15 K, bond dissociation enthalpies in kJ/mol, machine-learned potential, ±2 kJ/mol)**

O=C=C(Br)CCF + CCl -> CF + O=C=C(Br)CCCl: ΔH 4.6 kJ/mol
  broken: F-C in O=C=C(Br)CCF 472.9, C-Cl in CCl 349.7
  formed: F-C in CF 461.5, C-Cl in O=C=C(Br)CCCl 356.5

OC=CCC1CC1 + C -> COC=CCC1CC1 + [H][H]: ΔH 93.6 kJ/mol
  broken: O-H in OC=CCC1CC1 342.6, C-H in C 438.0
  formed: O-C in COC=CCC1CC1 251.6, H-H in [H][H] 435.4